Bonds broken and formed, computed (isolated molecules, 298.15 K, bond dissociation enthalpies in kJ/mol, machine-learned potential, ±2 kJ/mol):

c1ncc2nn[nH]c2n1 + Cl → Clc1ncnc2[nH]nnc12 + [H][H]: ΔH 61.1 kJ/mol
  broken: C-H in c1ncc2nn[nH]c2n1 449.9, Cl-H in Cl 431.1
  formed: C-Cl in Clc1ncnc2[nH]nnc12 384.5, H-H in [H][H] 435.4

Fc1cccc(CCl)c1 + ClCl → Cl + Fc1cc(Cl)cc(CCl)c1: ΔH -118.6 kJ/mol
  broken: H-C in Fc1cccc(CCl)c1 473.8, Cl-Cl in ClCl 242.0
  formed: H-Cl in Cl 431.1, C-Cl in Fc1cc(Cl)cc(CCl)c1 403.3